Computed bond dissociation enthalpies of NC(C(=O)O)C(=O)OCC1CC1 (gas phase, 298.15 K, some bonds left out, ±2 kJ/mol)

bond: radicals formed, bond dissociation enthalpy (kJ/mol)
C-N: [NH2] + O=C(O)[CH]C(=O)OCC1CC1, 331.7
C-C: N[CH]C(=O)OCC1CC1 + O=[C]O, 300.8
C-O: NC([C]=O)C(=O)OCC1CC1 + [OH], 457.8
C-C: N[CH]C(=O)O + O=[C]OCC1CC1, 299.2
C-O: NC([C]=O)C(=O)O + [O]CC1CC1, 422.4
C-O: NC(C([O])=O)C(=O)O + [CH2]C1CC1, 374.5
C-C: [CH2]OC(=O)C(N)C(=O)O + [CH]1CC1, 419.6
N-H: [NH]C(C(=O)O)C(=O)OCC1CC1 + [H], 433.8
C-H: N[C](C(=O)O)C(=O)OCC1CC1 + [H], 320.2
C-H: NC(C(=O)O)C(=O)O[CH]C1CC1 + [H], 403.0
C-H: NC(C(=O)O)C(=O)OC[C]1CC1 + [H], 451.8
C-H: NC(C(=O)O)C(=O)OCC1[CH]C1 + [H], 458.2